**Computed proton affinity by substituent (isolated molecules, 298.15 K, from a machine-learned potential, ±0.5 kcal/mol)**

substituent,molecule,product,proton affinity (kcal/mol)
phenyl,S=C(NS)Nc1ccccc1,SNC(=[SH+])Nc1ccccc1,220.4
aminomethyl,NCNC(=S)NS,NCNC(=[SH+])NS,218.5
H,NC(=S)NS,NC(=[SH+])NS,212.1
propynyl,CC#CNC(=S)NS,CC#CNC(=[SH+])NS,216.5
silyl,[SiH3]NC(=S)NS,[SiH3]NC(=[SH+])NS,211.4
methoxymethyl,COCNC(=S)NS,COCNC(=[SH+])NS,216.1